Conformers of COC[C@H]1O[C@H]1[N+](=O)[O-] (calculated, isolated molecules, atoms numbered as in the SMILES, hydrogens last, machine-learned potential, ±0.4 kJ/mol)

conformer: shape, ΔE (kJ/mol)
- 1: C1-O2-C3-C4 77°; O2-C3-C4-O5 -170°; O5-C6-N7-O8 9°, 0.0
- 2: C1-O2-C3-C4 179°; O2-C3-C4-O5 -167°; O5-C6-N7-O8 11°, 0.4
- 3: C1-O2-C3-C4 -74°; O2-C3-C4-O5 93°; O5-C6-N7-O8 7°, 0.8
- 4: C1-O2-C3-C4 -179°; O2-C3-C4-O5 92°; O5-C6-N7-O8 10°, 1.3
- 5: C1-O2-C3-C4 90°; O2-C3-C4-O5 -48°; O5-C6-N7-O8 -22°, 7.9